## Bond dissociation enthalpy by substituent, calculated (isolated molecules, 298.15 K, ±3 kJ/mol)

substituent: molecule | product | bond dissociation enthalpy (kJ/mol)
- methylthio: CSCCCCCC(C)=O | CSC[CH]CCCC(C)=O + [H] | 409
- acetyl: CC(=O)CCCCCC(C)=O | CC(=O)C[CH]CCCC(C)=O + [H] | 410
- ethyl: CCCCCCCC(C)=O | CCC[CH]CCCC(C)=O + [H] | 413
- formyl: CC(=O)CCCCCC=O | CC(=O)CCC[CH]CC=O + [H] | 418
- fluoro: CC(=O)CCCCCF | CC(=O)CCC[CH]CF + [H] | 419

- amino: NCOc1cccc(F)c1 | NCOc1[c]ccc(F)c1 + [H] | 471
- phenyl: Fc1cccc(OCc2ccccc2)c1 | Fc1cc[c]c(OCc2ccccc2)c1 + [H] | 475
- benzyl: Fc1cccc(OCCc2ccccc2)c1 | Fc1cc[c]c(OCCc2ccccc2)c1 + [H] | 476
- bromo: Fc1cccc(OCBr)c1 | Fc1cc[c]c(OCBr)c1 + [H] | 476
- hydroxy: OCOc1cccc(F)c1 | OCOc1[c]ccc(F)c1 + [H] | 476

- H: COP(=O)(OC)Oc1cccc(C)c1 | COP(=O)(OC)Oc1cc[c]c(C)c1 + [H] | 474
- ethynyl: C#CCc1cccc(OP(=O)(OC)OC)c1 | C#CCc1[c]ccc(OP(=O)(OC)OC)c1 + [H] | 475
- methylthio: COP(=O)(OC)Oc1cccc(CSC)c1 | COP(=O)(OC)Oc1cc[c]c(CSC)c1 + [H] | 475
- fluoro: COP(=O)(OC)Oc1cccc(CF)c1 | COP(=O)(OC)Oc1cc[c]c(CF)c1 + [H] | 475
- chloro: COP(=O)(OC)Oc1cccc(CCl)c1 | COP(=O)(OC)Oc1cc[c]c(CCl)c1 + [H] | 476